# Vibrations (computed, isolated molecules, harmonic)

## NCC1C=CNC=C1, C6H10N2

Harmonic vibrations (cm^-1): 82, 135, 241, 257, 319, 413, 461, 483, 528, 622, 699, 744, 744, 837, 867, 912, 942, 948, 973, 988, 1010, 1063, 1123, 1125, 1188, 1220, 1240, 1286, 1356, 1383, 1391, 1417, 1455, 1490, 1507, 1669, 1676, 1729, 2998, 3032, 3077, 3186, 3187, 3212, 3213, 3482, 3563, 3663
Zero-point energy: 98.8 kcal/mol
Entropy at 298.15 K (vibrations below 60 cm^-1 counted as 60): 356.0 J/(mol K)
Rotational constants (GHz): 3.246, 1.842, 1.679

## C1=CC(c2cccs2)C=CO1, C9H8OS

Harmonic vibrations (cm^-1): 21, 55, 113, 181, 301, 307, 434, 449, 537, 565, 607, 647, 662, 697, 711, 757, 777, 800, 841, 874, 911, 913, 944, 950, 950, 1014, 1034, 1059, 1098, 1124, 1194, 1233, 1240, 1302, 1318, 1334, 1390, 1399, 1445, 1480, 1574, 1678, 1737, 3000, 3198, 3199, 3204, 3223, 3234, 3237, 3253
Zero-point energy: 91.8 kcal/mol
Entropy at 298.15 K (vibrations below 60 cm^-1 counted as 60): 399.3 J/(mol K)
Rotational constants (GHz): 2.480, 0.628, 0.604